Electron affinities of radicals, computed (gas phase, 298.15 K, ±1.9 kJ/mol):

radical	anion	electron affinity (kJ/mol)
[CH2]C(=O)c1cc(O)no1	[CH2-]C(=O)c1cc(O)no1	235.9
CC(=O)c1cc([O])no1	CC(=O)c1cc([O-])no1	302.1
Fc1ccc([S])s1	Fc1ccc([S-])s1	228.7
CC[C](Cl)C=O	CC[C-](Cl)C=O	187.0